## Isomers (computed, gas phase, 298.15 K)

### C6H8N4O2 (±0.01 eV)

{"isomer": "O/N=C/c1cnc(CNO)nc1", "enthalpy_above_the_lowest_of_these_ev": 0.000}
{"isomer": "O/N=C\\c1cnc(CNO)nc1", "enthalpy_above_the_lowest_of_these_ev": 0.061}

### C17H23NO5S (±0.015 eV)

{"isomer": "CO[C@]1(C(C)=O)CCCC[C@H]1CC(=O)c1ccccc1S(N)(=O)=O", "enthalpy_above_the_lowest_of_these_ev": 0.000}
{"isomer": "CO[C@]1(C(C)=O)CCCC[C@@H]1CC(=O)c1ccccc1S(N)(=O)=O", "enthalpy_above_the_lowest_of_these_ev": 0.101}

### C8H15N (±0.008 eV)

{"isomer": "C=C[C@H]1CCC[C@@H]1CN", "enthalpy_above_the_lowest_of_these_ev": 0.000}
{"isomer": "C=C[C@H]1CCC[C@H]1CN", "enthalpy_above_the_lowest_of_these_ev": 0.056}

### C8H12F3NO2 (±0.01 eV)

{"isomer": "C=CCC/N=C(\\COC(F)(F)F)OC", "enthalpy_above_the_lowest_of_these_ev": 0.000}
{"isomer": "C=CCC/N=C(/COC(F)(F)F)OC", "enthalpy_above_the_lowest_of_these_ev": 0.134}

### C8H14O4S (±0.01 eV)

{"isomer": "CC(C)C(=O)/C=C\\[C@H](O)S(C)(=O)=O", "enthalpy_above_the_lowest_of_these_ev": 0.000}
{"isomer": "CC(C)C(=O)/C=C/[C@H](O)S(C)(=O)=O", "enthalpy_above_the_lowest_of_these_ev": 0.018}

### C8H11OP (±0.009 eV)

{"isomer": "C#C[C@H](C=O)/C=C/P(C)C", "enthalpy_above_the_lowest_of_these_ev": 0.000}
{"isomer": "C#C[C@H](C=O)/C=C\\P(C)C", "enthalpy_above_the_lowest_of_these_ev": 0.043}

### C6H9N2PS (±0.02 eV)

{"isomer": "CP(C)Sc1cncnc1", "enthalpy_above_the_lowest_of_these_ev": 0.000}
{"isomer": "CP(C)c1nccc(S)n1", "enthalpy_above_the_lowest_of_these_ev": 0.222}

### C11H19NO4S2 (±0.012 eV)

{"isomer": "CS[C@H]1CC[C@@H](C(=O)OCN)[C@](SC)(C(=O)O)C1", "enthalpy_above_the_lowest_of_these_ev": 0.000}
{"isomer": "CS[C@H]1CC[C@@H](C(=O)OCN)[C@@](SC)(C(=O)O)C1", "enthalpy_above_the_lowest_of_these_ev": 0.012}
{"isomer": "CS[C@H]1CC[C@H](C(=O)OCN)[C@@](SC)(C(=O)O)C1", "enthalpy_above_the_lowest_of_these_ev": 0.078}
{"isomer": "CS[C@H]1CC[C@H](C(=O)OCN)[C@](SC)(C(=O)O)C1", "enthalpy_above_the_lowest_of_these_ev": 0.111}